## Computed vibrations (isolated molecules, harmonic)

### CN(c1ccc2c(c1)CSCC2)C1CCC1, C14H19NS

Harmonic vibrations (cm^-1): 42, 50, 90, 97, 113, 144, 168, 199, 225, 252, 270, 297, 314, 341, 365, 424, 444, 452, 491, 554, 593, 604, 640, 697, 712, 732, 741, 781, 793, 807, 834, 849, 886, 911, 920, 942, 950, 968, 972, 991, 995, 1038, 1053, 1082, 1127, 1135, 1155, 1163, 1166, 1192, 1198, 1210, 1214, 1230, 1237, 1252, 1258, 1260, 1270, 1278, 1305, 1316, 1326, 1333, 1368, 1375, 1384, 1446, 1461, 1462, 1472, 1478, 1479, 1490, 1500, 1512, 1516, 1548, 1621, 1658, 2937, 2968, 3023, 3026, 3040, 3063, 3065, 3070, 3074, 3096, 3096, 3114, 3122, 3129, 3141, 3151, 3162, 3194, 3195
Zero-point energy: 8.238 eV
Entropy at 298.15 K (vibrations below 60 cm^-1 counted as 60): 509.0 J/(mol K)
Rotational constants (GHz): 1.019, 0.245, 0.212

### CP(C)n1cnc(C(=O)O)n1, C5H8N3O2P

Harmonic vibrations (cm^-1): 48, 68, 104, 113, 184, 204, 208, 217, 269, 316, 357, 367, 497, 562, 657, 665, 671, 702, 732, 748, 814, 842, 887, 893, 914, 983, 1009, 1027, 1143, 1184, 1252, 1320, 1334, 1340, 1367, 1387, 1456, 1468, 1469, 1484, 1489, 1554, 1856, 3039, 3040, 3130, 3132, 3144, 3145, 3268, 3698
Zero-point energy: 3.829 eV
Entropy at 298.15 K (vibrations below 60 cm^-1 counted as 60): 441.0 J/(mol K)
Rotational constants (GHz): 2.190, 0.535, 0.483